## Geometry and vibrations (computed, gas phase, Å, at the energy minimum)

### C=C(/C=C/C)OC(F)(F)F, C6H7F3O

17
C6H7F3O
F 0.7492 -1.8354 -2.6632
H -2.0629 1.1505 2.8373
H 2.5958 0.8703 -0.4747
O -0.3592 -0.5663 -1.2011
C 1.8726 0.3638 -1.0932
C -0.8507 0.1432 1.3927
H 1.1020 0.9216 1.3797
F -0.0123 0.0656 -3.3122
F -1.3718 -1.5287 -2.8310
H -1.4303 -0.3912 3.3799
C 0.3265 0.4141 0.8198
C -0.2338 -0.9538 -2.4833
C 0.6865 0.0792 -0.5500
H -1.6098 -0.3650 0.8116
H 2.1461 0.1183 -2.1042
H -0.3601 1.0126 3.2900
C -1.1876 0.5012 2.8019

Frequencies (harmonic, cm-1): 31, 102, 118, 137, 188, 215, 222, 323, 382, 432, 480, 559, 580, 591, 620, 723, 732, 825, 850, 858, 923, 987, 1006, 1018, 1068, 1133, 1217, 1256, 1293, 1310, 1334, 1350, 1419, 1455, 1489, 1500, 1666, 1723, 3035, 3097, 3123, 3173, 3182, 3192, 3292
Zero-point energy: 77.5 kcal/mol
Entropy at 298.15 K (vibrations below 60 cm^-1 counted as 60): 412.8 J/(mol K)
Rotational constants (GHz): 2.543, 0.729, 0.631

### C=C(/C=C\C)OC(F)(F)F, C6H7F3O

17
C6H7F3O
H -0.6198 3.0882 0.4554
H -0.8729 1.4844 1.1489
C -1.1321 2.1338 0.3238
C -0.7928 1.5651 -1.0164
O 0.2194 -0.4380 0.8188
H 1.3337 -2.5566 -0.5130
C 0.6726 -1.3382 1.7108
C -0.1851 0.4197 -1.3613
H -1.0900 2.1873 -1.8535
H -0.0563 0.2318 -2.4191
F 0.4068 -0.8594 2.9137
C 0.9238 -1.7436 -1.0859
F 0.0796 -2.5249 1.5955
F 1.9865 -1.5366 1.6238
H 0.9715 -1.7997 -2.1612
C 0.3559 -0.6608 -0.5467
H -2.2009 2.3474 0.3663

Frequencies (harmonic, cm-1): 30, 46, 90, 122, 130, 229, 324, 326, 393, 435, 476, 577, 590, 621, 638, 721, 750, 779, 837, 860, 908, 967, 997, 1021, 1066, 1109, 1220, 1255, 1280, 1300, 1352, 1414, 1424, 1474, 1499, 1501, 1657, 1717, 3040, 3090, 3143, 3180, 3194, 3200, 3293
Zero-point energy: 77.6 kcal/mol
Entropy at 298.15 K (vibrations below 60 cm^-1 counted as 60): 418.5 J/(mol K)
Rotational constants (GHz): 2.103, 0.938, 0.734